## Bond strengths, calculated (gas phase, 298.15 K, ±0.5 kcal/mol)

### O=C(O)CC1CCCO1

{"bond": "C-C", "radicals_formed": "[CH2]C(=O)O + [CH]1CCCO1", "bond_dissociation_enthalpy_kcal_per_mol": 81.9}
{"bond": "C-H", "radicals_formed": "O=C(O)C[C]1CCCO1 + [H] (hydrogen atom)", "bond_dissociation_enthalpy_kcal_per_mol": 92.4}
{"bond": "C-H", "radicals_formed": "O=C(O)CC1CC[CH]O1 + [H] (hydrogen atom)", "bond_dissociation_enthalpy_kcal_per_mol": 93.5}
{"bond": "C-C", "radicals_formed": "O=[C]O + [CH2]C1CCCO1", "bond_dissociation_enthalpy_kcal_per_mol": 94.1}
{"bond": "C-H", "radicals_formed": "O=C(O)[CH]C1CCCO1 + [H] (hydrogen atom)", "bond_dissociation_enthalpy_kcal_per_mol": 95.0}
{"bond": "C-H", "radicals_formed": "O=C(O)CC1C[CH]CO1 + [H] (hydrogen atom)", "bond_dissociation_enthalpy_kcal_per_mol": 97.7}
{"bond": "C-H", "radicals_formed": "O=C(O)CC1[CH]CCO1 + [H] (hydrogen atom)", "bond_dissociation_enthalpy_kcal_per_mol": 98.1}
{"bond": "C-O", "radicals_formed": "O=[C]CC1CCCO1 + [OH] (hydroxyl radical)", "bond_dissociation_enthalpy_kcal_per_mol": 109.5}
{"bond": "O-H", "radicals_formed": "[O]C(=O)CC1CCCO1 + [H] (hydrogen atom)", "bond_dissociation_enthalpy_kcal_per_mol": 109.9}

### O=CC1CCCO1

{"bond": "C-C", "radicals_formed": "[CH]=O (formyl radical) + [CH]1CCCO1", "bond_dissociation_enthalpy_kcal_per_mol": 77.7}
{"bond": "C-H", "radicals_formed": "O=C[C]1CCCO1 + [H] (hydrogen atom)", "bond_dissociation_enthalpy_kcal_per_mol": 78.5}
{"bond": "C-H", "radicals_formed": "O=[C]C1CCCO1 + [H] (hydrogen atom)", "bond_dissociation_enthalpy_kcal_per_mol": 89.5}
{"bond": "C-H", "radicals_formed": "O=CC1CC[CH]O1 + [H] (hydrogen atom)", "bond_dissociation_enthalpy_kcal_per_mol": 94.5}
{"bond": "C-H", "radicals_formed": "O=CC1[CH]CCO1 + [H] (hydrogen atom)", "bond_dissociation_enthalpy_kcal_per_mol": 98.2}
{"bond": "C-H", "radicals_formed": "O=CC1C[CH]CO1 + [H] (hydrogen atom)", "bond_dissociation_enthalpy_kcal_per_mol": 98.7}